**Acidities, calculated (gas phase, 298.15 K, machine-learned potential, ±1.8 kJ/mol)**

FC1CCCNCC1

ion formed: atom; deprotonation enthalpy (kJ/mol)
FC1CCC[N-]CC1: N; 1610

C=CC(=C)C(C)=O

C=CC(=C)C([CH2-])=O: C; 1521

C#CC1COOO1

[C-]#CC1COOO1: C; 1522

O=Cc1c[nH]cn1

O=Cc1c[n-]cn1: N; 1399